# Conformers, computed (isolated molecules, atoms numbered as in the SMILES, hydrogens last, ±0.4 kJ/mol)

## C=C[C@H](C#CC)OC/C=C/CCl

conformer	shape	ΔE (kJ/mol)
1	C1-C2-C3-C4 -121°; C2-C3-O7-C8 -164°; C3-O7-C8-C9 79°; O7-C8-C9-C10 9°; C9-C10-C11-Cl12 115°	0.00
2	C1-C2-C3-C4 -5°; C2-C3-O7-C8 -169°; C3-O7-C8-C9 179°; O7-C8-C9-C10 0°; C9-C10-C11-Cl12 117°	0.01
3	C1-C2-C3-C4 -5°; C2-C3-O7-C8 -168°; C3-O7-C8-C9 -177°; O7-C8-C9-C10 3°; C9-C10-C11-Cl12 -116°	0.49
4	C1-C2-C3-C4 -6°; C2-C3-O7-C8 -169°; C3-O7-C8-C9 -177°; O7-C8-C9-C10 -124°; C9-C10-C11-Cl12 117°	1.13
5	C1-C2-C3-C4 137°; C2-C3-O7-C8 77°; C3-O7-C8-C9 -161°; O7-C8-C9-C10 5°; C9-C10-C11-Cl12 -117°	3.37

## C=C[C@H](C#CC)OC/C=C\CCl

conformer	shape	ΔE (kJ/mol)
1	C1-C2-C3-C4 -6°; C2-C3-O7-C8 -171°; C3-O7-C8-C9 71°; O7-C8-C9-C10 -108°; C9-C10-C11-Cl12 116°	0.00
2	C1-C2-C3-C4 -6°; C2-C3-O7-C8 -172°; C3-O7-C8-C9 69°; O7-C8-C9-C10 -114°; C9-C10-C11-Cl12 -112°	0.95
3	C1-C2-C3-C4 -1°; C2-C3-O7-C8 63°; C3-O7-C8-C9 164°; O7-C8-C9-C10 -77°; C9-C10-C11-Cl12 -103°	2.02
4	C1-C2-C3-C4 -1°; C2-C3-O7-C8 63°; C3-O7-C8-C9 164°; O7-C8-C9-C10 -75°; C9-C10-C11-Cl12 -106°	2.32
5	C1-C2-C3-C4 -120°; C2-C3-O7-C8 -75°; C3-O7-C8-C9 -76°; O7-C8-C9-C10 120°; C9-C10-C11-Cl12 -120°	2.57

## C=C[C@H](C#CC)OC/C=C/S(C)(=O)=O

conformer	shape	ΔE (kJ/mol)
1	C1-C2-C3-C4 -120°; C2-C3-O7-C8 -164°; C3-O7-C8-C9 82°; O7-C8-C9-C10 5°; C9-C10-S11-C12 -116°	0.00
2	C1-C2-C3-C4 126°; C2-C3-O7-C8 -166°; C3-O7-C8-C9 82°; O7-C8-C9-C10 5°; C9-C10-S11-C12 -115°	1.38
3	C1-C2-C3-C4 -5°; C2-C3-O7-C8 -167°; C3-O7-C8-C9 84°; O7-C8-C9-C10 7°; C9-C10-S11-C12 -113°	1.75
4	C1-C2-C3-C4 -123°; C2-C3-O7-C8 -72°; C3-O7-C8-C9 175°; O7-C8-C9-C10 -5°; C9-C10-S11-C12 -115°	2.50
5	C1-C2-C3-C4 -1°; C2-C3-O7-C8 71°; C3-O7-C8-C9 -165°; O7-C8-C9-C10 -127°; C9-C10-S11-C12 -110°	5.30

## C=C[C@H](C#CC)OC/C=C/[SiH3]

conformer	shape	ΔE (kJ/mol)
1	C1-C2-C3-C4 -5°; C2-C3-O7-C8 -169°; C3-O7-C8-C9 -179°; O7-C8-C9-C10 2°	0.00
2	C1-C2-C3-C4 128°; C2-C3-O7-C8 -164°; C3-O7-C8-C9 81°; O7-C8-C9-C10 7°	1.13
3	C1-C2-C3-C4 -3°; C2-C3-O7-C8 68°; C3-O7-C8-C9 179°; O7-C8-C9-C10 133°	2.89
4	C1-C2-C3-C4 -3°; C2-C3-O7-C8 70°; C3-O7-C8-C9 -170°; O7-C8-C9-C10 -129°	3.33
5	C1-C2-C3-C4 137°; C2-C3-O7-C8 78°; C3-O7-C8-C9 -162°; O7-C8-C9-C10 4°	3.79

## C=C[C@H](C#CC)OC/C=C\[SiH3]

conformer	shape	ΔE (kJ/mol)
1	C1-C2-C3-C4 -2°; C2-C3-O7-C8 70°; C3-O7-C8-C9 -163°; O7-C8-C9-C10 10°	0.00
2	C1-C2-C3-C4 -1°; C2-C3-O7-C8 67°; C3-O7-C8-C9 173°; O7-C8-C9-C10 -6°	0.64
3	C1-C2-C3-C4 -6°; C2-C3-O7-C8 -168°; C3-O7-C8-C9 -172°; O7-C8-C9-C10 11°	0.84
4	C1-C2-C3-C4 -123°; C2-C3-O7-C8 -74°; C3-O7-C8-C9 170°; O7-C8-C9-C10 -10°	4.14
5	C1-C2-C3-C4 -2°; C2-C3-O7-C8 67°; C3-O7-C8-C9 -179°; O7-C8-C9-C10 -134°	7.31

## C=C[C@H](C#CC)OC/C=C/c1cccs1

conformer	shape	ΔE (kJ/mol)
1	C1-C2-C3-C4 -118°; C2-C3-O7-C8 -179°; C3-O7-C8-C9 64°; O7-C8-C9-C10 -117°; C9-C10-C11-C12 -178°	0.00
2	C1-C2-C3-C4 -5°; C2-C3-O7-C8 -168°; C3-O7-C8-C9 -178°; O7-C8-C9-C10 3°; C9-C10-C11-C12 -180°	1.66
3	C1-C2-C3-C4 -4°; C2-C3-O7-C8 -168°; C3-O7-C8-C9 -178°; O7-C8-C9-C10 2°; C9-C10-C11-C12 180°	1.68
4	C1-C2-C3-C4 127°; C2-C3-O7-C8 -163°; C3-O7-C8-C9 80°; O7-C8-C9-C10 9°; C9-C10-C11-C12 180°	2.51
5	C1-C2-C3-C4 -7°; C2-C3-O7-C8 -171°; C3-O7-C8-C9 175°; O7-C8-C9-C10 0°; C9-C10-C11-C12 -5°	6.68